# Bond strengths of CCc1nc(S(C)(=O)=O)co1, calculated (isolated molecules, 298.15 K, ±2 kJ/mol)

| bond | radicals formed | bond dissociation enthalpy (kJ/mol) |
| --- | --- | --- |
| C-H | CCc1nc(S(C)(=O)=O)[c]o1 + [H] (hydrogen atom) | 516 |
| C-C | [CH2]C (ethyl radical) + CS(=O)(=O)c1co[c]n1 | 479 |
| C-H | [CH2]S(=O)(=O)c1coc(CC)n1 + [H] (hydrogen atom) | 439 |
| C-H | [CH2]Cc1nc(S(C)(=O)=O)co1 + [H] (hydrogen atom) | 428 |
| C-H | C[CH]c1nc(S(C)(=O)=O)co1 + [H] (hydrogen atom) | 367 |
| C-S | CCc1n[c]co1 + C[S](=O)=O | 363 |
| C-C | [CH3] (methyl radical) + [CH2]c1nc(S(C)(=O)=O)co1 | 333 |
| C-S | CCc1nc([S](=O)=O)co1 + [CH3] (methyl radical) | 309 |